Conformers (calculated, gas phase, atoms numbered as in the SMILES, hydrogens last, machine-learned potential, ±0.4 kJ/mol)

**CO[C@@]1(C(=O)O)CCN[C@H]2[C@@H]3CCCCN[C@@H]3N[C@@H]2C1**

conformer: shape | ΔE (kJ/mol)
1: C1-O2-C3-C4 170°; O2-C3-C4-O5 -171°; C3-C4-O6-H24 -6°; hydrogen bond O6-H···O2 1.82 Å | 0.00
2: C1-O2-C3-C4 -73°; O2-C3-C4-O5 154°; C3-C4-O6-H24 6°; hydrogen bond O6-H···O2 2.00 Å | 2.91
3: C1-O2-C3-C4 -63°; O2-C3-C4-O5 140°; C3-C4-O6-H24 -177° | 5.69
4: C1-O2-C3-C4 70°; O2-C3-C4-O5 0°; C3-C4-O6-H24 -178° | 8.36
5: C1-O2-C3-C4 -65°; O2-C3-C4-O5 150°; C3-C4-O6-H24 -176° | 11.52

**NC(=O)CNS(=O)(=O)c1cccc(C(F)(F)F)c1**

1: H19-N1-C2-O3 6°; N1-C2-C4-N5 162°; C2-C4-N5-S6 -93°; C4-N5-S6-O7 175°; N5-S6-C9-C10 85° | 0.00
2: H19-N1-C2-O3 -6°; N1-C2-C4-N5 18°; C2-C4-N5-S6 -141°; C4-N5-S6-O7 -179°; N5-S6-C9-C10 95° | 7.05
3: H19-N1-C2-O3 173°; N1-C2-C4-N5 -21°; C2-C4-N5-S6 145°; C4-N5-S6-O7 178°; N5-S6-C9-C10 87° | 7.79
4: H19-N1-C2-O3 -6°; N1-C2-C4-N5 39°; C2-C4-N5-S6 -94°; C4-N5-S6-O7 35°; N5-S6-C9-C10 107°; hydrogen bond N1-H···O7 2.05 Å | 7.83
5: H19-N1-C2-O3 6°; N1-C2-C4-N5 -41°; C2-C4-N5-S6 94°; C4-N5-S6-O7 -34°; N5-S6-C9-C10 -108°; hydrogen bond N1-H···O7 2.06 Å | 8.03

**C=C/C=C(/C(N)=O)C(=O)OC**

1: C1-C2-C3-C4 179°; C3-C4-C5-N6 172°; C4-C5-N6-H16 -176°; C3-C4-C8-O9 -152°; C4-C8-O10-C11 -179°; hydrogen bond N6-H···O9 1.93 Å | 0.00
2: C1-C2-C3-C4 -178°; C3-C4-C5-N6 -178°; C4-C5-N6-H16 18°; C3-C4-C8-O9 -33°; C4-C8-O10-C11 -180° | 8.07
3: C1-C2-C3-C4 -41°; C3-C4-C5-N6 -164°; C4-C5-N6-H16 173°; C3-C4-C8-O9 129°; C4-C8-O10-C11 177°; hydrogen bond N6-H···O9 2.06 Å | 18.56
4: C1-C2-C3-C4 180°; C3-C4-C5-N6 44°; C4-C5-N6-H16 175°; C3-C4-C8-O9 31°; C4-C8-O10-C11 -178° | 19.35